## Computed geometry and vibrations (isolated molecules, Å, at the energy minimum)

### CC(C)(C)CSc1nnn(C#N)n1, C7H11N5S

Harmonic vibrations (cm^-1): 42, 46, 56, 113, 131, 194, 207, 232, 265, 275, 289, 298, 331, 369, 395, 412, 456, 460, 479, 558, 639, 678, 721, 738, 779, 864, 931, 956, 957, 964, 968, 1050, 1053, 1064, 1156, 1173, 1224, 1229, 1289, 1314, 1322, 1326, 1398, 1403, 1406, 1429, 1455, 1477, 1486, 1492, 1494, 1512, 1514, 1526, 2316, 3026, 3028, 3032, 3058, 3102, 3105, 3106, 3110, 3113, 3116, 3122
Zero-point energy: 117.0 kcal/mol
Entropy at 298.15 K (vibrations below 60 cm^-1 counted as 60): 482.2 J/(mol K)
Rotational constants (GHz): 1.311, 0.409, 0.342

24
CC(C)(C)CSc1nnn(C#N)n1 C7H11N5S
C 0.9632 -0.4151 2.4329
C 0.6795 -0.7950 0.9826
C -0.8256 -0.8943 0.7578
C 1.3315 -2.1428 0.6732
C 1.3177 0.2256 0.0324
S 0.7581 1.9420 0.2322
C -0.4663 2.0418 -0.9845
N -1.2177 3.1877 -1.1106
N -2.0301 3.0008 -2.0908
N -1.7711 1.7616 -2.5460
C -2.4427 1.2068 -3.5765
N -3.0210 0.7354 -4.4607
N -0.7922 1.1246 -1.8748
H 2.0365 -0.3425 2.6167
H 0.5055 0.5412 2.6871
H 0.5568 -1.1712 3.1047
H -1.3167 0.0608 0.9487
H -1.2534 -1.6305 1.4389
H -1.0512 -1.1994 -0.2639
H 1.1530 -2.4369 -0.3617
H 2.4093 -2.1037 0.8372
H 0.9202 -2.9174 1.3206
H 2.3922 0.2732 0.2136
H 1.1643 -0.0527 -1.0092

### NC(=O)c1cccc2c(C(F)(F)F)ccnc12, C11H7F3N2O

Harmonic vibrations (cm^-1): 40, 50, 65, 138, 148, 177, 216, 221, 308, 324, 344, 373, 397, 398, 469, 476, 497, 537, 552, 568, 609, 617, 650, 669, 719, 729, 782, 793, 819, 831, 851, 865, 878, 968, 986, 1016, 1058, 1070, 1109, 1152, 1186, 1187, 1194, 1216, 1245, 1250, 1326, 1348, 1378, 1389, 1426, 1458, 1499, 1555, 1604, 1625, 1648, 1653, 1745, 3174, 3200, 3215, 3230, 3232, 3511, 3706
Zero-point energy: 105.3 kcal/mol
Entropy at 298.15 K (vibrations below 60 cm^-1 counted as 60): 481.5 J/(mol K)
Rotational constants (GHz): 1.052, 0.301, 0.244

24
NC(=O)c1cccc2c(C(F)(F)F)ccnc12 C11H7F3N2O
N 2.4143 1.1864 -2.3651
C 2.4625 -0.0914 -1.9451
O 3.3045 -0.8830 -2.3379
C 1.4161 -0.5433 -0.9450
C 1.5151 -1.8627 -0.5697
C 0.6239 -2.4418 0.3500
C -0.3835 -1.6982 0.9026
C -0.5318 -0.3350 0.5479
C -1.5556 0.4968 1.0780
C -2.5578 -0.0507 2.0618
F -1.9631 -0.5001 3.1731
F -3.4418 0.8747 2.4359
F -3.2510 -1.0709 1.5429
C -1.6401 1.8065 0.6968
C -0.6954 2.2959 -0.2256
N 0.2621 1.5679 -0.7444
C 0.3727 0.2562 -0.3818
H 3.1087 1.4759 -3.0286
H 1.7022 1.8040 -2.0066
H 2.3121 -2.4431 -1.0111
H 0.7378 -3.4812 0.6207
H -1.0631 -2.1496 1.6079
H -2.4072 2.4567 1.0862
H -0.7418 3.3300 -0.5429

### CCc1ccc(-c2ccc(Cl)cc2)[nH]1, C12H12ClN

Harmonic vibrations (cm^-1): 34, 45, 63, 84, 150, 199, 216, 244, 279, 294, 353, 390, 413, 467, 487, 516, 534, 631, 639, 654, 673, 723, 747, 779, 805, 834, 843, 856, 939, 959, 973, 979, 1027, 1032, 1060, 1079, 1100, 1115, 1123, 1124, 1199, 1224, 1262, 1296, 1297, 1323, 1328, 1367, 1409, 1421, 1454, 1470, 1499, 1506, 1512, 1519, 1561, 1610, 1633, 1656, 3018, 3047, 3048, 3123, 3128, 3179, 3194, 3212, 3214, 3246, 3261, 3672
Zero-point energy: 132.0 kcal/mol
Entropy at 298.15 K (vibrations below 60 cm^-1 counted as 60): 471.9 J/(mol K)
Rotational constants (GHz): 2.695, 0.219, 0.204

26
CCc1ccc(-c2ccc(Cl)cc2)[nH]1 C12H12ClN
C 3.1058 2.0859 -2.4941
C 2.6917 1.6139 -1.1085
C 1.3696 0.9211 -1.1106
C 0.4957 0.6238 -2.1304
C -0.6057 -0.0748 -1.5669
C -0.3825 -0.1858 -0.2120
C -1.1911 -0.7857 0.8414
C -1.0739 -0.3828 2.1752
C -1.8522 -0.9566 3.1723
C -2.7702 -1.9398 2.8344
Cl -3.7489 -2.6575 4.0690
C -2.9133 -2.3562 1.5164
C -2.1220 -1.7838 0.5327
N 0.8176 0.4360 0.0468
H 4.0754 2.5783 -2.4569
H 2.3812 2.7925 -2.8957
H 3.1784 1.2466 -3.1842
H 3.4548 0.9392 -0.7105
H 2.6523 2.4695 -0.4290
H 0.6287 0.8853 -3.1656
H -1.4798 -0.4259 -2.0874
H -0.3890 0.4105 2.4439
H -1.7589 -0.6370 4.1995
H -3.6292 -3.1267 1.2717
H -2.2137 -2.1249 -0.4888
H 1.2790 0.4348 0.9374

### CN[C@@H]1C[C@@H]([C@@H](C)[C@H]2CCc3ccncc3C2)Cc2[nH]cnc21, C19H26N4

Harmonic vibrations (cm^-1): 22, 24, 48, 66, 81, 90, 121, 126, 136, 158, 188, 210, 224, 236, 247, 259, 288, 316, 329, 341, 389, 395, 410, 427, 437, 464, 488, 504, 507, 526, 571, 596, 602, 657, 661, 707, 735, 758, 769, 793, 815, 820, 822, 836, 856, 861, 902, 907, 910, 934, 939, 953, 960, 976, 993, 1014, 1030, 1035, 1068, 1079, 1087, 1106, 1112, 1120, 1136, 1143, 1152, 1155, 1175, 1184, 1195, 1202, 1210, 1211, 1226, 1228, 1244, 1260, 1274, 1277, 1285, 1289, 1299, 1310, 1318, 1337, 1352, 1360, 1368, 1380, 1380, 1386, 1396, 1402, 1410, 1416, 1422, 1447, 1457, 1473, 1478, 1482, 1485, 1492, 1493, 1501, 1506, 1507, 1520, 1525, 1529, 1534, 1617, 1642, 1658, 2951, 2972, 2981, 2993, 3005, 3014, 3016, 3024, 3031, 3039, 3051, 3064, 3072, 3076, 3081, 3084, 3101, 3114, 3123, 3130, 3144, 3168, 3186, 3258, 3526, 3671
Zero-point energy: 269.7 kcal/mol
Entropy at 298.15 K (vibrations below 60 cm^-1 counted as 60): 615.0 J/(mol K)
Rotational constants (GHz): 0.565, 0.113, 0.107

49
CN[C@@H]1C[C@@H]([C@@H](C)[C@H]2CCc3ccncc3C2)Cc2[nH]cnc21 C19H26N4
C 1.5472 -4.6842 0.3326
N 0.7242 -3.8847 -0.5630
C 1.5173 -3.0402 -1.4593
C 1.9506 -1.7433 -0.7636
C 0.7804 -0.7687 -0.5856
C 1.0987 0.3565 0.4138
C 2.3267 1.1702 0.0019
C -0.1075 1.2734 0.6850
C -1.3421 0.5110 1.1650
C -2.5568 1.4256 1.2511
C -2.2692 2.7061 1.9850
C -3.3013 3.5104 2.4669
C -3.0005 4.6974 3.1139
N -1.7503 5.1350 3.3042
C -0.7735 4.3587 2.8413
C -0.9613 3.1404 2.1841
C 0.2325 2.3409 1.7271
C 0.3031 -0.2533 -1.9525
C 0.1858 -1.4277 -2.8581
N -0.4951 -1.5181 -4.0499
C -0.3618 -2.8023 -4.4912
N 0.3559 -3.5309 -3.6719
C 0.7057 -2.6705 -2.6514
H 2.0610 -4.0377 1.0431
H 0.9117 -5.3586 0.9026
H 2.3068 -5.2774 -0.1929
H 0.1669 -4.5022 -1.1392
H 2.4158 -3.5787 -1.7955
H 2.7429 -1.2863 -1.3615
H 2.3793 -1.9776 0.2133
H -0.0295 -1.3722 -0.1712
H 1.3347 -0.1428 1.3625
H 2.1085 1.8115 -0.8542
H 2.6680 1.8104 0.8128
H 3.1592 0.5233 -0.2670
H -0.3666 1.7904 -0.2482
H -1.1265 0.0838 2.1498
H -1.5762 -0.3221 0.5042
H -3.3922 0.9120 1.7297
H -2.8898 1.6762 0.2390
H -4.3334 3.2098 2.3408
H -3.7903 5.3299 3.4978
H 0.2361 4.7244 2.9975
H 0.9828 3.0315 1.3428
H 0.6835 1.8447 2.5945
H -0.6613 0.2516 -1.8527
H 1.0096 0.4795 -2.3546
H -1.0031 -0.7839 -4.5077
H -0.8063 -3.1413 -5.4110

### CN[C@@H]1C[C@H]([C@H](C)[C@@H]2CCc3ccncc3C2)Cc2[nH]cnc21, C19H26N4

Harmonic vibrations (cm^-1): 24, 25, 49, 73, 74, 99, 117, 132, 151, 165, 181, 190, 220, 229, 250, 258, 294, 299, 318, 330, 392, 405, 424, 436, 447, 464, 486, 501, 512, 521, 548, 589, 601, 657, 659, 681, 734, 743, 766, 792, 819, 821, 826, 834, 854, 872, 901, 908, 917, 938, 952, 953, 972, 993, 995, 1020, 1030, 1044, 1069, 1081, 1084, 1106, 1114, 1122, 1142, 1146, 1154, 1167, 1174, 1183, 1189, 1200, 1210, 1224, 1228, 1229, 1244, 1262, 1273, 1284, 1288, 1289, 1292, 1308, 1314, 1338, 1352, 1360, 1372, 1376, 1380, 1386, 1390, 1394, 1409, 1415, 1420, 1447, 1459, 1475, 1479, 1482, 1490, 1494, 1497, 1502, 1507, 1509, 1520, 1526, 1529, 1534, 1618, 1643, 1659, 2894, 2962, 2983, 2994, 3005, 3015, 3017, 3021, 3028, 3033, 3040, 3056, 3073, 3075, 3084, 3086, 3097, 3116, 3124, 3133, 3145, 3169, 3186, 3260, 3523, 3672
Zero-point energy: 269.6 kcal/mol
Entropy at 298.15 K (vibrations below 60 cm^-1 counted as 60): 614.9 J/(mol K)
Rotational constants (GHz): 0.611, 0.108, 0.099

49
CN[C@@H]1C[C@H]([C@H](C)[C@@H]2CCc3ccncc3C2)Cc2[nH]cnc21 C19H26N4
C 2.5290 -2.0844 -4.4887
N 1.3612 -2.6794 -3.8618
C 0.5817 -1.7212 -3.0921
C 1.2092 -1.4593 -1.7198
C 0.2691 -0.6717 -0.7976
C 0.9992 -0.0997 0.4310
C 1.6774 -1.1925 1.2592
C 0.0957 0.7798 1.3139
C -0.5692 1.9217 0.5459
C -1.5800 2.6577 1.4157
C -1.0210 3.0373 2.7589
C -1.6388 4.0026 3.5533
C -1.1079 4.3107 4.7946
N -0.0156 3.7209 5.2944
C 0.5658 2.8019 4.5275
C 0.1222 2.4197 3.2592
C 0.8855 1.3794 2.4794
C -0.9617 -1.5181 -0.4305
C -1.4520 -2.1680 -1.6757
N -2.6615 -2.7881 -1.8923
C -2.6652 -3.2176 -3.1864
N -1.5521 -2.9118 -3.8077
C -0.7906 -2.2572 -2.8635
H 2.9996 -2.8149 -5.1430
H 2.2952 -1.1866 -5.0774
H 3.2586 -1.8049 -3.7294
H 0.7522 -3.0741 -4.5678
H 0.5072 -0.7600 -3.6321
H 1.4492 -2.4341 -1.2906
H 2.1462 -0.9091 -1.8338
H -0.0948 0.1736 -1.3891
H 1.7873 0.5540 0.0354
H 0.9431 -1.7838 1.8092
H 2.3660 -0.7664 1.9856
H 2.2515 -1.8696 0.6307
H -0.6959 0.1477 1.7367
H 0.2079 2.6160 0.2093
H -1.0774 1.5568 -0.3456
H -1.9444 3.5524 0.9085
H -2.4527 2.0162 1.5727
H -2.5262 4.5134 3.2021
H -1.5726 5.0614 5.4204
H 1.4490 2.3280 4.9432
H 1.7997 1.8335 2.0793
H 1.2065 0.5991 3.1692
H -0.6951 -2.2690 0.3191
H -1.7385 -0.8872 0.0097
H -3.4004 -2.9125 -1.2251
H -3.5015 -3.7423 -3.6143